## Calculated geometry (isolated molecules, Å, at the energy minimum)

### C[C@@H]1O[C@@H]2COC[C@]2(C(F)(F)F)C[C@@H]1S(C)(=O)=O, C10H15F3O4S

Rotational constants (GHz): 0.670, 0.293, 0.287

33
C10H15F3O4S
C 2.718 1.427 -0.027
C 1.711 0.301 -0.076
O 0.740 0.604 -1.066
C -0.028 -0.509 -1.481
C -1.222 0.049 -2.229
O -2.147 0.411 -1.215
C -2.084 -0.574 -0.193
C -0.698 -1.260 -0.297
C -0.891 -2.718 -0.684
F -1.522 -3.395 0.282
F 0.275 -3.341 -0.905
F -1.617 -2.860 -1.802
C 0.103 -1.248 1.017
C 0.986 -0.021 1.225
S 0.165 1.373 2.041
C -0.585 2.431 0.843
O -0.893 0.811 2.838
O 1.213 2.122 2.675
H 2.258 2.377 0.230
H 3.474 1.214 0.727
H 3.199 1.519 -0.998
H 2.235 -0.621 -0.365
H 0.589 -1.178 -2.087
H -1.648 -0.699 -2.901
H -0.960 0.944 -2.786
H -2.888 -1.302 -0.319
H -2.213 -0.080 0.768
H 0.783 -2.102 1.019
H -0.573 -1.374 1.860
H 1.721 -0.256 2.000
H -1.293 1.888 0.226
H -1.088 3.178 1.454
H 0.181 2.891 0.228

### C[C@@H]1O[C@@H]2COC[C@]2(C(F)(F)F)C[C@H]1S(C)(=O)=O, C10H15F3O4S

Rotational constants (GHz): 0.656, 0.280, 0.234

33
C10H15F3O4S
C 1.380 2.512 1.063
C 0.737 1.152 0.924
O 1.764 0.261 0.506
C 1.426 -1.105 0.630
C 2.542 -1.888 -0.036
O 2.170 -2.058 -1.403
C 0.863 -1.562 -1.618
C 0.200 -1.431 -0.243
C -0.423 -2.757 0.171
F -0.833 -2.733 1.447
F -1.498 -3.036 -0.580
F 0.414 -3.789 0.051
C -0.909 -0.374 -0.186
C -0.377 1.057 -0.127
S -1.710 2.189 0.274
C -3.025 1.752 -0.825
O -2.133 1.897 1.615
O -1.298 3.517 -0.075
H 0.676 3.241 1.453
H 2.226 2.428 1.740
H 1.738 2.860 0.095
H 0.334 0.820 1.888
H 1.277 -1.365 1.681
H 3.471 -1.324 0.023
H 2.673 -2.868 0.422
H 0.906 -0.578 -2.093
H 0.328 -2.247 -2.275
H -1.518 -0.542 0.705
H -1.554 -0.510 -1.054
H 0.021 1.394 -1.086
H -2.667 1.795 -1.850
H -3.780 2.518 -0.663
H -3.421 0.773 -0.573

### O=[N+]([O-])c1cccc(-c2ccco2)c1, C10H7NO3

Rotational constants (GHz): 1.709, 0.387, 0.316

21
C10H7NO3
O 2.065 1.517 -2.834
N 0.859 1.583 -3.022
O 0.333 2.079 -4.006
C -0.025 1.025 -1.987
C -1.397 1.085 -2.179
C -2.213 0.554 -1.189
C -1.662 -0.015 -0.047
C -0.276 -0.068 0.126
C 0.309 -0.667 1.315
C 1.593 -0.846 1.736
C 1.516 -1.509 2.998
C 0.196 -1.682 3.251
O -0.556 -1.177 2.238
C 0.553 0.464 -0.864
H -1.795 1.531 -3.076
H -3.286 0.585 -1.309
H -2.305 -0.425 0.718
H 2.484 -0.544 1.215
H 2.331 -1.813 3.630
H -0.350 -2.124 4.064
H 1.628 0.447 -0.776

### CP(C)[C@@](N)(O)CC(=O)O, C5H12NO3P

Rotational constants (GHz): 1.876, 0.705, 0.667

22
C5H12NO3P
C 1.488 -1.082 -1.758
P -0.331 -0.971 -1.555
C -0.637 0.699 -2.255
C -0.460 -0.618 0.283
N -1.873 -0.519 0.562
O 0.184 -1.744 0.877
C 0.224 0.667 0.740
C 0.181 0.861 2.230
O -0.216 0.057 3.042
O 0.658 2.062 2.591
H 1.704 -1.251 -2.812
H 1.856 -1.933 -1.189
H 2.012 -0.179 -1.441
H -1.620 1.042 -1.936
H -0.641 0.621 -3.341
H 0.117 1.432 -1.964
H -2.338 -1.361 0.244
H -2.033 -0.434 1.559
H 0.073 -1.647 1.831
H -0.236 1.541 0.281
H 1.276 0.660 0.454
H 0.612 2.099 3.556